# Geometry (calculated, isolated molecules, Å, at the energy minimum)

41
C14H23NO2S
C 0.39 -0.92 0.12
H 0.96 1.41 1.64
H -1.84 2.96 2.80
H -2.40 1.13 0.17
C 2.95 -0.30 0.14
C 2.45 2.24 -0.20
H -1.48 0.54 -1.20
C 0.23 1.54 0.84
H -1.05 -1.49 -2.25
C -1.73 -2.22 -0.48
C -0.50 0.19 0.69
H 0.49 2.89 -0.82
C -1.76 0.31 -0.16
H 2.58 3.19 0.33
C 1.77 -1.05 0.78
C 3.19 1.15 0.57
H 1.70 -0.80 1.85
C -0.71 2.60 1.36
H -0.80 -0.12 1.70
H 4.26 1.36 0.48
H 3.85 -0.86 0.39
H 2.03 -2.11 0.76
H 2.98 1.24 1.64
C -2.94 -2.15 -2.46
N -1.61 -2.28 -1.93
H 2.93 2.37 -1.18
H -3.03 -1.11 0.85
H 0.85 1.23 -1.20
C 0.96 1.99 -0.43
H -2.93 -1.78 -3.48
C -0.38 -2.24 0.23
H 2.86 -0.35 -0.95
H 0.56 -0.72 -0.94
H -2.30 -3.11 -0.18
O -0.98 3.65 0.84
S -3.90 -0.98 -1.38
H -0.54 -2.46 1.29
H -3.45 -3.12 -2.43
H 0.21 -3.05 -0.19
O -1.26 2.23 2.54
C -2.58 -0.98 -0.13

Structure: O=C(O)[C@@H]1CCCCC[C@H]2C[C@@H]3NCS[C@@H]3C[C@@H]21

25
C8H16Si
H -3.23 0.87 0.92
C -0.45 1.55 -0.67
H 1.68 -2.77 -0.16
H 2.33 0.22 1.15
C 0.21 0.20 -0.84
H 1.94 1.03 -1.77
H -0.12 -0.20 -1.81
C -2.14 0.73 0.96
C -1.76 -0.66 0.47
H 0.24 -0.48 1.20
C -0.25 -0.77 0.26
H -1.86 2.81 0.22
H 2.18 -0.60 -1.18
C 1.73 0.36 -0.93
H -2.12 -1.41 1.17
H -0.33 -3.42 0.97
H -0.38 -2.97 -1.39
C -1.47 1.80 0.14
Si 0.22 -2.56 -0.09
H -1.86 0.84 2.01
H -0.03 2.36 -1.26
H 1.91 1.85 0.63
C 2.39 0.92 0.32
H -2.26 -0.85 -0.49
H 3.44 1.13 0.14

Structure: CC[C@@H]1C=CCC[C@H]1[SiH3]

32
C9H13BN2O6S
C -1.59 0.75 -0.81
C 2.29 -0.42 1.15
N -4.16 -0.06 -0.20
H -1.10 1.43 -1.51
C 1.13 2.02 0.50
H -1.52 2.04 0.88
H -4.13 0.12 0.79
H 4.17 0.56 0.89
C 2.51 1.90 0.55
H 0.27 -1.15 1.27
H -3.98 -1.01 -0.46
O -3.65 2.32 -0.56
S -3.35 1.03 -1.10
H 2.72 -3.42 2.52
O 0.13 0.09 -2.86
O -1.33 -0.60 -1.14
O -0.28 -2.21 -2.50
C 0.31 0.93 0.76
H -1.68 0.33 1.28
C 3.10 0.68 0.86
H -0.77 -2.81 -1.95
H 1.44 -2.30 2.72
O -3.60 0.70 -2.46
H 0.69 -0.25 -3.56
C -1.18 1.04 0.62
O 4.12 -1.94 1.14
C 2.97 -1.71 1.48
B -0.49 -0.90 -2.18
N 2.22 -2.62 2.17
H 0.68 2.98 0.25
C 0.90 -0.29 1.09
H 3.14 2.76 0.34

Structure: NC(=O)c1cccc(C[C@@H](OB(O)O)S(N)(=O)=O)c1